## Bond dissociation enthalpies of C#CCC=CC=NC#CC (computed, gas phase, 298.15 K, machine-learned potential, ±2 kJ/mol)

bond: radicals formed, bond dissociation enthalpy (kJ/mol)
C-H: C#C[CH]C=CC=NC#CC + [H], 310
C-H: C#CCC=CC=NC#C[CH2] + [H], 361
C-C: C#C[CH2] + [CH]=CC=NC#CC, 380
C-H: C#CCC=C[C]=NC#CC + [H], 419
C-H: C#CCC=[C]C=NC#CC + [H], 426
C-C: [C]#C + [CH2]C=CC=NC#CC, 432
C-C: [CH]=CCC#C + [CH]=NC#CC, 457
C-N: C#CCC=CC=[N] + [C]#CC, 459
C-H: C#CC[C]=CC=NC#CC + [H], 461
C-C: [C]#CN=CC=CCC#C + [CH3], 474
C-H: [C]#CCC=CC=NC#CC + [H], 559